## Geometry (computed, gas phase, Å, at the energy minimum)

### C#CC(=O)CC(=O)C(F)(F)F, C6H3F3O2

14
C#CC(=O)CC(=O)C(F)(F)F C6H3F3O2
F -2.5751 1.4076 0.4930
C 0.2874 0.5956 -0.2891
C 0.9272 -0.7659 -0.0805
F -3.3079 -0.2119 -0.7317
C -1.0399 0.4499 -0.9913
O -1.1877 0.5275 -2.1778
H 4.1495 -0.6747 1.7762
O 0.4340 -1.7867 -0.4966
C 3.2277 -0.6940 1.2477
C -2.2596 0.2332 -0.0726
H 0.9491 1.1976 -0.9112
F -1.9709 -0.6195 0.9119
H 0.1811 1.0889 0.6779
C 2.1850 -0.7478 0.6442

Rotational constants (GHz): 2.231, 0.645, 0.617

### C#CC(=O)CC(=O)CC(=O)O, C7H6O4

17
C#CC(=O)CC(=O)CC(=O)O C7H6O4
C 1.8705 -2.7233 -1.8905
O 0.1760 -1.5764 0.9007
O -2.7023 0.6603 -0.4519
C 1.1270 -2.1279 -1.1505
C 0.4112 1.5995 1.0460
H 1.6954 2.4433 2.1007
C 0.2149 -1.3851 -0.2954
C -0.6713 -0.4039 -1.0209
H -1.3163 -0.9521 -1.7087
H -1.0253 0.3310 1.9086
H 2.5355 -3.2561 -2.5253
H -0.0271 0.2440 -1.6176
O 1.1357 1.5627 0.0847
H -1.6627 1.8966 1.4217
C -1.5495 0.4642 -0.1431
O 0.7874 2.1359 2.2184
C -0.9990 1.0874 1.1230

Rotational constants (GHz): 1.529, 0.808, 0.627

### C#CC(=O)CC(=O)N(C)C, C7H9NO2

19
C#CC(=O)CC(=O)N(C)C C7H9NO2
H 1.1509 0.1987 -2.9561
N -0.2482 -0.0549 -1.4087
C 0.4887 0.1046 3.0802
H 0.1458 0.2645 5.3172
C 0.2952 0.1851 4.2682
H -1.3440 -0.3458 1.0780
H 0.2205 -1.3088 -2.9906
O 1.6127 0.5084 1.0799
H -0.9538 1.3838 -0.0498
H 0.4631 1.8788 -0.9796
C -0.0510 -1.0755 -0.5340
H -0.4319 -1.8066 1.4072
C -0.4741 1.3209 -1.0206
H -0.5534 0.2288 -3.4468
C 0.1685 -0.2463 -2.7843
C 0.6775 -0.0156 1.6412
H -1.1326 1.7884 -1.7514
C -0.3770 -0.8299 0.9285
O 0.3428 -2.1785 -0.8786

Rotational constants (GHz): 2.870, 0.772, 0.692

### C#CC(=O)CC(=O)c1ccc(N)cc1, C11H9NO2

23
C#CC(=O)CC(=O)c1ccc(N)cc1 C11H9NO2
C -0.6207 -0.0726 2.6720
O 1.4667 -2.1013 -2.1159
H -1.8699 -0.0725 4.2764
C 1.0125 -1.0386 -2.4784
C -0.1297 -0.9642 -3.3747
H 2.4689 0.0994 -1.4448
H -1.2113 2.2956 0.3080
C -0.7833 1.4277 0.7889
H -1.9192 1.6407 2.5897
C 1.5798 0.2944 -2.0404
C 0.7338 -0.4376 0.7061
O 0.0751 2.1151 -1.7854
H -0.8106 -1.3699 4.2260
C -1.1776 1.0587 2.0584
C 0.1786 0.6878 0.0911
N -0.9779 -0.4142 3.9643
C 0.5566 1.1267 -1.2684
C 0.3405 -0.8140 1.9798
H 1.4695 -1.0406 0.1929
H -1.9175 -0.7603 -4.7559
C -1.0796 -0.8461 -4.1085
H 1.8370 0.8734 -2.9258
H 0.7785 -1.6874 2.4446

Rotational constants (GHz): 1.302, 0.406, 0.362

### C#CC(=O)CC(C)=O, C6H6O2

14
C#CC(=O)CC(C)=O C6H6O2
C -0.4883 -0.1056 0.9967
C -0.1847 1.1009 -1.9586
H -0.8544 -2.9800 3.3359
C -0.7453 -2.1617 2.6669
H 1.6093 -0.2641 0.6916
C 0.7103 -0.1981 0.0786
H 0.6256 -1.1298 -0.4867
O 1.7225 1.7953 -0.7055
C 0.8300 0.9939 -0.8563
H -0.1475 0.2079 -2.5838
H 0.0165 1.9817 -2.5593
O -1.2696 0.8183 0.9864
C -0.6425 -1.2211 1.9189
H -1.1819 1.1625 -1.5249

Rotational constants (GHz): 4.866, 1.122, 1.047